Computed conformers (isolated molecules, atoms numbered as in the SMILES, hydrogens last, from a machine-learned potential, ±0.004 eV)

**C=C[C@@H](OC/C=C/N(C)C)c1ccc(F)cc1**

{"conformer": "1", "shape": "C1-C2-C3-O4 123°; C2-C3-O4-C5 -68°; C3-O4-C5-C6 -65°; O4-C5-C6-C7 116°; C6-C7-N8-C9 -146°", "relative_energy_ev": 0.000}
{"conformer": "2", "shape": "C1-C2-C3-O4 122°; C2-C3-O4-C5 -71°; C3-O4-C5-C6 -68°; O4-C5-C6-C7 115°; C6-C7-N8-C9 -9°", "relative_energy_ev": 0.003}
{"conformer": "3", "shape": "C1-C2-C3-O4 126°; C2-C3-O4-C5 -150°; C3-O4-C5-C6 -58°; O4-C5-C6-C7 111°; C6-C7-N8-C9 -146°", "relative_energy_ev": 0.026}
{"conformer": "4", "shape": "C1-C2-C3-O4 0°; C2-C3-O4-C5 -169°; C3-O4-C5-C6 -178°; O4-C5-C6-C7 116°; C6-C7-N8-C9 10°", "relative_energy_ev": 0.026}
{"conformer": "5", "shape": "C1-C2-C3-O4 2°; C2-C3-O4-C5 -162°; C3-O4-C5-C6 78°; O4-C5-C6-C7 15°; C6-C7-N8-C9 144°", "relative_energy_ev": 0.058}

**C[S@@](=O)[C@H]1C=C[C@@H](B(O)O)C=C1**

{"conformer": "1", "shape": "C1-S2-C4-C5 -178°; C6-C7-B8-O9 -117°; C7-B8-O9-H20 -180°; C7-B8-O10-H21 -1°; hydrogen bond O10-H···O3 1.74 Å", "relative_energy_ev": 0.000}
{"conformer": "2", "shape": "C1-S2-C4-C5 -178°; C6-C7-B8-O9 -117°; C7-B8-O9-H20 0°; C7-B8-O10-H21 -1°; hydrogen bond O10-H···O3 1.76 Å", "relative_energy_ev": 0.161}
{"conformer": "3", "shape": "C1-S2-C4-C5 -58°; C6-C7-B8-O9 -169°; C7-B8-O9-H20 -178°; C7-B8-O10-H21 0°", "relative_energy_ev": 0.285}
{"conformer": "4", "shape": "C1-S2-C4-C5 -57°; C6-C7-B8-O9 -57°; C7-B8-O9-H20 179°; C7-B8-O10-H21 180°", "relative_energy_ev": 0.419}